Electron affinities of radicals (computed, isolated molecules, 298.15 K, ±2 kJ/mol):

radical: anion, electron affinity (kJ/mol)
- C1CCC(C2CC2)[N]C1: C1CCC(C2CC2)[N-]C1, 91.4